Computed enthalpies of homolysis (isolated molecules, 298.15 K, some bonds left out, from a machine-learned potential, ±2 kJ/mol)

C1CCC23CCSCCC2CC3C1:

bond	radicals formed	enthalpy of homolysis (kJ/mol)
C-H	[CH]1CC23CCCCC2CC3CCS1 + hydrogen atom, [H]	391.6
C-H	[CH]1CC2CC3CCCCC23CCS1 + hydrogen atom, [H]	392.2
C-H	[CH]1CSCCC2CC3CCCCC132 + hydrogen atom, [H]	399.5
C-H	[CH]1CSCCC23CCCCC2CC13 + hydrogen atom, [H]	399.9
C-H	[CH]1CCCC23CCSCCC2CC13 + hydrogen atom, [H]	405.2
C-H	[CH]1CCCC2CC3CCSCCC123 + hydrogen atom, [H]	409.8
C-H	C1CCC23CCSCC[C]2CC3C1 + hydrogen atom, [H]	410.9
C-H	[CH]1CCC23CCSCCC2CC3C1 + hydrogen atom, [H]	413.1
C-H	[CH]1CCC2CC3CCSCCC23C1 + hydrogen atom, [H]	415.0
C-H	C1CCC23CCSCCC2C[C]3C1 + hydrogen atom, [H]	415.3
C-H	[CH]1C2CCCCC23CCSCCC13 + hydrogen atom, [H]	422.5

O=[N+]([O-])C1OCCCS1:

bond	radicals formed	enthalpy of homolysis (kJ/mol)
C-N	O=[N+][O-] + [CH]1OCCCS1	219.3
C-H	O=[N+]([O-])C1O[CH]CCS1 + hydrogen atom, [H]	409.0
C-H	O=[N+]([O-])C1OC[CH]CS1 + hydrogen atom, [H]	417.0